## Computed bond dissociation enthalpy by substituent (isolated molecules, 298.15 K, from a machine-learned potential, ±2 kJ/mol)

substituent: molecule; product; bond dissociation enthalpy (kJ/mol)
amino: NCC(=O)Cc1ccccc1; NC[C]=O + [CH2]c1ccccc1; 298.3
methyl: CCC(=O)Cc1ccccc1; CC[C]=O + [CH2]c1ccccc1; 299.2
acetoxy: CC(=O)OCC(=O)Cc1ccccc1; CC(=O)OC[C]=O + [CH2]c1ccccc1; 303.4
nitro: O=C(Cc1ccccc1)C[N+](=O)[O-]; O=[C]C[N+](=O)[O-] + [CH2]c1ccccc1; 309.5
methylsulfonyl: CS(=O)(=O)CC(=O)Cc1ccccc1; CS(=O)(=O)C[C]=O + [CH2]c1ccccc1; 317.4